Conformers of CS(=O)(=O)OCCCc1ccccc1, calculated (isolated molecules, atoms numbered as in the SMILES, hydrogens last, ±0.1 kcal/mol)

conformer,shape,relative energy (kcal/mol)
1,C1-S2-O5-C6 -82°; S2-O5-C6-C7 -177°; O5-C6-C7-C8 -58°; C6-C7-C8-C9 -53°; C7-C8-C9-C10 109°,0.00
2,C1-S2-O5-C6 -170°; S2-O5-C6-C7 -167°; O5-C6-C7-C8 64°; C6-C7-C8-C9 64°; C7-C8-C9-C10 84°,0.14
3,C1-S2-O5-C6 -172°; S2-O5-C6-C7 -164°; O5-C6-C7-C8 65°; C6-C7-C8-C9 66°; C7-C8-C9-C10 -92°,0.15
4,C1-S2-O5-C6 154°; S2-O5-C6-C7 67°; O5-C6-C7-C8 57°; C6-C7-C8-C9 -175°; C7-C8-C9-C10 -98°,0.69
5,C1-S2-O5-C6 171°; S2-O5-C6-C7 -157°; O5-C6-C7-C8 73°; C6-C7-C8-C9 -68°; C7-C8-C9-C10 111°,0.71